Computed deprotonation enthalpies of FC(F)(F)c1cc(S)ccn1 (gas phase, 298.15 K, ±0.02 eV)

| ion formed | atom | deprotonation enthalpy (eV) |
| --- | --- | --- |
| FC(F)(F)c1cc([S-])ccn1 | S | 14.022 |